Conformers, calculated (isolated molecules, atoms numbered as in the SMILES, hydrogens last, ±0.1 kcal/mol)

FC[C@H]1CC[C@H]1OC(F)(F)F:

| conformer | shape | relative energy (kcal/mol) |
| --- | --- | --- |
| 1 | F1-C2-C3-C4 -42°; C5-C6-O7-C8 -163°; C6-O7-C8-F9 65° | 0.00 |
| 2 | F1-C2-C3-C4 70°; C5-C6-O7-C8 -81°; C6-O7-C8-F9 -62° | 0.09 |
| 3 | F1-C2-C3-C4 -176°; C5-C6-O7-C8 -157°; C6-O7-C8-F9 -51° | 0.76 |
| 4 | F1-C2-C3-C4 -179°; C5-C6-O7-C8 -83°; C6-O7-C8-F9 -62° | 1.10 |
| 5 | F1-C2-C3-C4 71°; C5-C6-O7-C8 -92°; C6-O7-C8-F9 178° | 1.69 |

19
FC[C@H]1CC[C@H]1OC(F)(F)F conformer 1, 0.00 kcal/mol
F -1.5745 1.4397 0.8797
C -1.0143 1.4732 -0.3919
C 0.3663 0.8693 -0.3929
C 1.2343 1.2677 0.8297
C 0.8701 -0.0843 1.4929
C 0.4591 -0.5863 0.1126
O -0.7321 -1.3811 0.1042
C -0.9168 -2.1118 -0.9975
F 0.0187 -3.0564 -1.1567
F -0.8920 -1.3686 -2.1170
F -2.0929 -2.7055 -0.9215
H -1.6845 0.9337 -1.0591
H -0.9635 2.5194 -0.6934
H 0.7990 1.0406 -1.3785
H 2.2889 1.3386 0.5754
H 0.9267 2.1633 1.3622
H 1.6516 -0.6365 2.0069
H -0.0041 0.0171 2.1294
H 1.2598 -1.1320 -0.3846

19
FC[C@H]1CC[C@H]1OC(F)(F)F conformer 2, 0.09 kcal/mol
F 0.0844 3.1775 0.4628
C 0.5373 1.8648 0.5060
C -0.6588 0.9463 0.5429
C -1.4285 0.9282 -0.8016
C -0.5991 -0.3090 -1.2239
C -0.2915 -0.5170 0.2645
O 1.0474 -0.8552 0.6534
C 1.3690 -2.1473 0.5278
F 0.6099 -2.9423 1.2917
F 1.2357 -2.5898 -0.7287
F 2.6284 -2.3037 0.8922
H 1.1504 1.6991 -0.3797
H 1.1579 1.7550 1.3928
H -1.2355 1.1347 1.4460
H -2.4794 0.6873 -0.6626
H -1.3430 1.8231 -1.4112
H -1.0989 -1.1175 -1.7484
H 0.3013 -0.0294 -1.7659
H -0.9870 -1.2048 0.7419

19
FC[C@H]1CC[C@H]1OC(F)(F)F conformer 3, 0.76 kcal/mol
F -0.4797 -2.2355 -1.0342
C 0.5444 -1.3149 -1.1766
C 0.8268 -0.6347 0.1375
C 1.9008 0.4724 -0.0302
C 0.7635 1.5140 -0.1581
C -0.1648 0.4925 0.4939
O -1.4692 0.4441 -0.0870
C -2.4284 -0.0405 0.7119
F -2.1060 -1.2166 1.2547
F -2.6964 0.7860 1.7344
F -3.5322 -0.1866 0.0046
H 1.4296 -1.8546 -1.5145
H 0.2437 -0.6022 -1.9453
H 0.9949 -1.3851 0.9069
H 2.4902 0.6089 0.8725
H 2.5718 0.3706 -0.8805
H 0.8763 2.4741 0.3365
H 0.4793 1.6725 -1.1962
H -0.2445 0.6356 1.5700

19
FC[C@H]1CC[C@H]1OC(F)(F)F conformer 4, 1.10 kcal/mol
F -0.6637 2.7289 0.0166
C -0.0309 1.8575 -0.8525
C -0.7493 0.5330 -0.8852
C -0.0364 -0.4679 -1.8333
C 0.6790 -1.0789 -0.6063
C -0.3977 -0.4206 0.2666
O 0.0193 0.2393 1.4644
C 0.1935 -0.5611 2.5199
F -0.9353 -1.1781 2.8914
F 0.6207 0.1656 3.5351
F 1.0922 -1.5294 2.2886
H -0.0489 2.3096 -1.8447
H 1.0035 1.7530 -0.5242
H -1.8104 0.7069 -1.0494
H -0.7353 -1.1588 -2.2973
H 0.5949 -0.0314 -2.6045
H 0.7800 -2.1582 -0.5469
H 1.6471 -0.6146 -0.4311
H -1.2221 -1.0948 0.4927

FC[C@H]1CC[C@@H]1OC(F)(F)F:

| conformer | shape | relative energy (kcal/mol) |
| --- | --- | --- |
| 1 | F1-C2-C3-C4 -51°; C5-C6-O7-C8 83°; C6-O7-C8-F9 61° | 0.00 |
| 2 | F1-C2-C3-C4 -53°; C5-C6-O7-C8 172°; C6-O7-C8-F9 -58° | 0.04 |
| 3 | F1-C2-C3-C4 64°; C5-C6-O7-C8 163°; C6-O7-C8-F9 -63° | 1.11 |
| 4 | F1-C2-C3-C4 70°; C5-C6-O7-C8 82°; C6-O7-C8-F9 60° | 1.16 |
| 5 | F1-C2-C3-C4 -52°; C5-C6-O7-C8 -83°; C6-O7-C8-F9 172° | 1.95 |

19
FC[C@H]1CC[C@@H]1OC(F)(F)F conformer 1, 0.00 kcal/mol
F 1.4663 1.3022 1.9307
C 1.1260 1.8744 0.7097
C 0.7733 0.7967 -0.2743
C 1.7327 -0.3984 -0.4920
C 0.4864 -1.3014 -0.6503
C -0.2990 -0.2215 0.1043
O -1.6041 0.1414 -0.3598
C -2.6003 -0.6481 0.0550
F -2.7314 -0.6583 1.3866
F -3.7304 -0.2061 -0.4675
F -2.4347 -1.9233 -0.3192
H 1.9837 2.4551 0.3706
H 0.2825 2.5417 0.8862
H 0.5077 1.2488 -1.2314
H 2.2829 -0.6246 0.4184
H 2.4191 -0.3379 -1.3310
H 0.1589 -1.3424 -1.6873
H 0.5056 -2.3011 -0.2275
H -0.3252 -0.3971 1.1788

19
FC[C@H]1CC[C@@H]1OC(F)(F)F conformer 2, 0.04 kcal/mol
F 0.5262 -0.9736 -2.2496
C -0.3142 -1.4827 -1.2631
C 0.0717 -0.9048 0.0693
C 1.5444 -1.0265 0.5304
C 1.4240 0.3912 1.1344
C 0.2319 0.6207 0.2116
O -0.8202 1.3659 0.8379
C -1.8187 1.7553 0.0423
F -1.4079 2.5206 -0.9740
F -2.6833 2.4485 0.7611
F -2.4727 0.7183 -0.5068
H -0.2000 -2.5667 -1.2666
H -1.3341 -1.2224 -1.5388
H -0.6071 -1.2696 0.8418
H 1.7870 -1.8403 1.2068
H 2.2165 -1.0462 -0.3245
H 1.0808 0.3503 2.1664
H 2.2661 1.0716 1.0517
H 0.5095 1.0905 -0.7303

19
FC[C@H]1CC[C@@H]1OC(F)(F)F conformer 3, 1.11 kcal/mol
F -1.6641 2.0581 -1.6549
C -0.7080 1.0603 -1.5082
C -0.5675 0.7271 -0.0509
C -1.7860 0.1281 0.6894
C -0.8067 -0.7766 1.4730
C 0.1987 -0.5462 0.3497
O 1.5490 -0.4145 0.8051
C 2.4933 -0.5604 -0.1279
F 2.5022 -1.7858 -0.6666
F 3.6708 -0.3434 0.4254
F 2.3433 0.2967 -1.1496
H 0.2228 1.4264 -1.9369
H -1.0516 0.1933 -2.0758
H -0.1669 1.5754 0.5044
H -2.4147 -0.4458 0.0097
H -2.4055 0.8125 1.2588
H -1.0935 -1.8004 1.6932
H -0.4587 -0.2856 2.3796
H 0.1433 -1.3192 -0.4176

19
FC[C@H]1CC[C@@H]1OC(F)(F)F conformer 4, 1.16 kcal/mol
F -2.4288 2.2441 0.8140
C -1.0954 1.8885 0.6658
C -1.0008 0.4382 0.2926
C -1.4539 -0.0269 -1.1115
C -0.2652 -1.0175 -1.1112
C 0.3794 -0.1185 -0.0489
O 1.0442 -0.7177 1.0674
C 2.2981 -1.1220 0.8363
F 3.1020 -0.1181 0.4623
F 2.3702 -2.0441 -0.1315
F 2.7816 -1.6461 1.9468
H -0.6721 2.5223 -0.1152
H -0.5890 2.0921 1.6095
H -1.4560 -0.1855 1.0621
H -2.4534 -0.4384 -1.2005
H -1.3230 0.7654 -1.8476
H -0.5474 -1.9703 -0.6678
H 0.2824 -1.1863 -2.0332
H 1.0272 0.6409 -0.4893

Cc1cc(NC(=O)c2ccco2)cnn1:

| conformer | shape | relative energy (kcal/mol) |
| --- | --- | --- |
| 1 | C3-C4-N5-C6 0°; C4-N5-C6-O7 -1°; N5-C6-C8-C9 180° | 0.00 |
| 2 | C3-C4-N5-C6 -180°; C4-N5-C6-O7 0°; N5-C6-C8-C9 180° | 1.55 |
| 3 | C3-C4-N5-C6 0°; C4-N5-C6-O7 0°; N5-C6-C8-C9 0° | 3.76 |
| 4 | C3-C4-N5-C6 -176°; C4-N5-C6-O7 1°; N5-C6-C8-C9 12° | 5.47 |
| 5 | C3-C4-N5-C6 -161°; C4-N5-C6-O7 -154°; N5-C6-C8-C9 -157° | 7.40 |

O=C(OCSC1CCCC1)N(O)c1csc(CBr)c1Cl:

| conformer | shape | relative energy (kcal/mol) |
| --- | --- | --- |
| 1 | O1-C2-O3-C4 -5°; C2-O3-C4-S5 -167°; O3-C4-S5-C6 69°; C4-S5-C6-C7 -176°; O1-C2-N11-O12 13°; hydrogen bond O12-H···O1 1.95 Å | 0.00 |
| 2 | O1-C2-O3-C4 9°; C2-O3-C4-S5 -154°; O3-C4-S5-C6 -61°; C4-S5-C6-C7 179°; O1-C2-N11-O12 18°; hydrogen bond O12-H···O1 1.97 Å | 1.01 |
| 3 | O1-C2-O3-C4 0°; C2-O3-C4-S5 172°; O3-C4-S5-C6 62°; C4-S5-C6-C7 178°; O1-C2-N11-O12 16°; hydrogen bond O12-H···O1 1.95 Å | 2.25 |
| 4 | O1-C2-O3-C4 13°; C2-O3-C4-S5 103°; O3-C4-S5-C6 -71°; C4-S5-C6-C7 -68°; O1-C2-N11-O12 17°; hydrogen bond O12-H···O1 1.95 Å | 2.62 |
| 5 | O1-C2-O3-C4 3°; C2-O3-C4-S5 -174°; O3-C4-S5-C6 67°; C4-S5-C6-C7 179°; O1-C2-N11-O12 16°; hydrogen bond O12-H···O1 1.95 Å | 4.32 |